# Bond dissociation enthalpy by substituent, computed (gas phase, 298.15 K, machine-learned potential, ±0.6 kcal/mol)

substituent: molecule | product | bond dissociation enthalpy (kcal/mol)
chloro: O=C(CCl)OC(=O)CCCl | O=[C]OC(=O)CCCl + [CH2]Cl | 84.9
cyclopropyl: O=C(CCCl)OC(=O)CC1CC1 | O=[C]OC(=O)CCCl + [CH2]C1CC1 | 87.7
fluoromethyl: O=C(CCF)OC(=O)CCCl | O=[C]OC(=O)CCCl + [CH2]CF | 90.1
propargyl: C#CCCC(=O)OC(=O)CCCl | C#CC[CH2] + O=[C]OC(=O)CCCl | 90.8
methylsulfonyl: CS(=O)(=O)CC(=O)OC(=O)CCCl | [CH2]S(C)(=O)=O + O=[C]OC(=O)CCCl | 90.8